Calculated geometry (isolated molecules, Å, at the energy minimum)

COc1cccc(C[C@@H](O)CN)c1CNc1n[nH]nc1Cl, C13H18ClN5O2:

39
C13H18ClN5O2
C -2.6855 -3.8035 -0.6972
O -1.7469 -2.8581 -0.2211
C -1.4908 -1.7786 -1.0167
C -2.0566 -1.6066 -2.2774
C -1.7116 -0.4882 -3.0286
C -0.8102 0.4428 -2.5360
C -0.2458 0.2780 -1.2711
C 0.7321 1.2875 -0.7343
C 0.1016 2.2741 0.2609
O 1.0709 2.7802 1.1642
C -0.5098 3.4695 -0.4480
N -1.1873 4.4237 0.4164
C -0.5969 -0.8331 -0.4957
C -0.0143 -1.0340 0.8796
N 1.3680 -1.5127 0.8263
C 2.2857 -1.0383 1.7220
N 2.2320 0.1633 2.2992
N 3.3632 0.2124 3.0147
N 4.1414 -0.8468 2.9581
C 3.4815 -1.6553 2.1434
Cl 4.0411 -3.1974 1.6970
H -2.3439 -4.2697 -1.6225
H -2.7676 -4.5575 0.0785
H -3.6601 -3.3418 -0.8613
H -2.7480 -2.3291 -2.6809
H -2.1475 -0.3545 -4.0086
H -0.5339 1.3013 -3.1333
H 1.1745 1.8515 -1.5576
H 1.5510 0.7699 -0.2356
H -0.6958 1.7663 0.8201
H 1.4511 2.0225 1.6271
H 0.2954 3.9902 -0.9710
H -1.2130 3.1121 -1.2021
H -1.9933 3.9886 0.8467
H -0.5621 4.6777 1.1707
H -0.6355 -1.7252 1.4466
H 0.0009 -0.0922 1.4194
H 1.4764 -2.4926 0.6207
H 3.5898 1.0034 3.5877

Rotational constants (GHz): 0.300, 0.206, 0.135

COc1cccc(C[C@@H]2CCCN2)c1, C12H17NO:

31
C12H17NO
C -2.5707 0.4973 -4.2174
O -2.0914 1.0144 -2.9925
C -0.9343 0.4825 -2.5118
C -0.2030 -0.5130 -3.1531
C 0.9702 -0.9762 -2.5582
C 1.4104 -0.4633 -1.3480
C 0.6764 0.5379 -0.7043
C 1.1042 1.0614 0.6396
C 0.3776 0.3596 1.7779
C 0.7937 0.8164 3.1768
C 0.5500 -0.4187 4.0728
C 0.1076 -1.5136 3.0924
N 0.6815 -1.0674 1.8260
C -0.4918 1.0025 -1.2950
H -3.4916 1.0304 -4.4281
H -1.8580 0.6694 -5.0257
H -2.7784 -0.5714 -4.1405
H -0.5235 -0.9260 -4.0965
H 1.5416 -1.7475 -3.0560
H 2.3190 -0.8337 -0.8937
H 2.1764 0.9112 0.7751
H 0.9019 2.1326 0.7025
H -0.7055 0.5277 1.6557
H 1.8514 1.0791 3.1684
H 0.2325 1.6920 3.4981
H -0.2074 -0.2375 4.8326
H 1.4665 -0.7095 4.5813
H -0.9894 -1.5543 3.0532
H 0.4756 -2.5022 3.3598
H 0.2898 -1.5584 1.0322
H -1.0814 1.7783 -0.8236

Rotational constants (GHz): 1.576, 0.314, 0.299

COc1cccc(CCN2CCC[C@@H]3CCCCC[C@@H]32)c1, C19H29NO:

50
C19H29NO
C -2.3239 3.4933 -4.7678
O -1.2459 2.8440 -5.4105
C -0.6436 1.8285 -4.7341
C 0.4292 1.2205 -5.3890
C 1.0974 0.1751 -4.7770
C 0.7074 -0.2760 -3.5167
C -0.3628 0.3220 -2.8623
C -0.7600 -0.1183 -1.4829
C -0.0329 0.7232 -0.4186
N -0.3131 0.3919 0.9741
C -1.6853 0.7376 1.3236
C -1.9096 0.6174 2.8179
C -1.6120 -0.8108 3.2402
C -0.1880 -1.2038 2.8526
C 0.8709 -0.5162 3.7265
C 2.0009 -1.4688 4.1101
C 2.9113 -1.8855 2.9587
C 2.2146 -2.3837 1.6911
C 1.4839 -1.2762 0.9260
C 0.0385 -0.9842 1.3501
C -1.0366 1.3842 -3.4758
H -2.0033 3.9630 -3.8360
H -3.1395 2.7982 -4.5606
H -2.6671 4.2564 -5.4582
H 0.7106 1.5786 -6.3686
H 1.9267 -0.2966 -5.2854
H 1.2319 -1.0977 -3.0465
H -1.8400 -0.0260 -1.3594
H -0.5075 -1.1717 -1.3526
H -0.3000 1.7727 -0.5618
H 1.0387 0.6520 -0.5998
H -2.4160 0.0911 0.8083
H -1.8631 1.7605 0.9868
H -2.9384 0.8893 3.0594
H -1.2489 1.3137 3.3382
H -1.7488 -0.9461 4.3147
H -2.3196 -1.4791 2.7390
H -0.1003 -2.2806 3.0211
H 0.3965 -0.1573 4.6432
H 1.2636 0.3671 3.2175
H 2.6178 -1.0129 4.8876
H 1.5538 -2.3621 4.5572
H 3.5380 -1.0340 2.6765
H 3.5916 -2.6601 3.3196
H 2.9843 -2.7916 1.0334
H 1.5420 -3.2154 1.9180
H 2.0584 -0.3530 1.0384
H 1.4939 -1.5143 -0.1392
H -0.6270 -1.6995 0.8329
H -1.8688 1.8414 -2.9597

Rotational constants (GHz): 0.627, 0.134, 0.115